Computed interaction energies of Br[C@@H]1CO1 and CC(C)=O, Br···C (gas phase, molecules kept rigid in the shapes that they have in contact, zero with the same shapes far apart, from a machine-learned potential, ±0.004 eV):

distance (Å): interaction energy (eV)
3.50: -0.109
3.70: -0.212
3.90: -0.235
4.10: -0.222
4.30: -0.196
4.60: -0.152
4.90: -0.115
5.40: -0.072
5.90: -0.046
6.90: -0.021
7.90: -0.011
9.90: -0.004